Conformers (calculated, isolated molecules, atoms numbered as in the SMILES, hydrogens last, from a machine-learned potential, ±0.1 kcal/mol)

C#COB(O)c1cc(SC)co1:

conformer: shape, ΔE (kcal/mol)
1: C2-O3-B4-O5 0°; O3-B4-O5-H14 0°; O3-B4-C6-C7 180°; C7-C8-S9-C10 -73°, 0.00
2: C2-O3-B4-O5 1°; O3-B4-O5-H14 -180°; O3-B4-C6-C7 1°; C7-C8-S9-C10 -71°, 0.36
3: C2-O3-B4-O5 -179°; O3-B4-O5-H14 -180°; O3-B4-C6-C7 2°; C7-C8-S9-C10 -71°, 0.51
4: C2-O3-B4-O5 180°; O3-B4-O5-H14 0°; O3-B4-C6-C7 -1°; C7-C8-S9-C10 74°, 1.65

CC(C)(C)[C@@H](O)/C=C/CN:

1: C1-C2-C5-O6 178°; C2-C5-O6-H21 176°; C2-C5-C7-C8 120°; C7-C8-C9-N10 -124°; C8-C9-N10-H26 67°, 0.00
2: C1-C2-C5-O6 -62°; C2-C5-O6-H21 176°; C2-C5-C7-C8 119°; C7-C8-C9-N10 -1°; C8-C9-N10-H26 -58°, 0.01
3: C1-C2-C5-O6 -62°; C2-C5-O6-H21 175°; C2-C5-C7-C8 119°; C7-C8-C9-N10 121°; C8-C9-N10-H26 176°, 0.06
4: C1-C2-C5-O6 59°; C2-C5-O6-H21 174°; C2-C5-C7-C8 120°; C7-C8-C9-N10 -5°; C8-C9-N10-H26 176°, 0.25
5: C1-C2-C5-O6 176°; C2-C5-O6-H21 173°; C2-C5-C7-C8 121°; C7-C8-C9-N10 -124°; C8-C9-N10-H26 -62°, 1.33

CN[C@@]12CSCC[C@@H]1CCC[C@@H]1C[C@@H](C(C)=O)N[C@@H]12:

1: C1-N2-C3-C4 179°; C13-C14-C15-C16 -62°; N2 on C3 axial; C19 on C3 equatorial; C9 on C8 axial, 0.00
2: C1-N2-C3-C4 177°; C13-C14-C15-C16 162°; N2 on C3 axial; C19 on C3 equatorial; C9 on C8 axial, 3.33
3: C1-N2-C3-C4 27°; C13-C14-C15-C16 -63°; N2 on C3 axial; C19 on C3 equatorial; C9 on C8 axial, 3.47
4: C1-N2-C3-C4 -61°; C13-C14-C15-C16 -57°, 6.16
5: C1-N2-C3-C4 52°; C13-C14-C15-C16 -60°, 6.35